Bond strengths (computed, gas phase, 298.15 K, ±0.02 eV)

CC(=O)Nc1csc(C(N)=O)n1:

| bond | radicals formed | bond dissociation enthalpy (eV) |
| --- | --- | --- |
| C-C | [CH3] + NC(=O)c1nc(N[C]=O)cs1 | 3.889 |
| C-N | C[C]=O + [NH]c1csc(C(N)=O)n1 | 3.639 |
| C-N | CC([NH])=O + NC(=O)c1n[c]cs1 | 4.988 |
| C-C | CC(=O)Nc1cs[c]n1 + N[C]=O | 4.475 |
| C-N | CC(=O)Nc1csc([C]=O)n1 + [NH2] | 4.466 |
| C-H | [CH2]C(=O)Nc1csc(C(N)=O)n1 + [H] | 4.245 |
| N-H | CC(=O)[N]c1csc(C(N)=O)n1 + [H] | 4.275 |
| C-H | CC(=O)Nc1[c]sc(C(N)=O)n1 + [H] | 5.189 |
| N-H | CC(=O)Nc1csc(C([NH])=O)n1 + [H] | 5.029 |

COCC=NCC(C)(C)C:

| bond | radicals formed | bond dissociation enthalpy (eV) |
| --- | --- | --- |
| C-O | [CH3] + CC(C)(C)CN=CC[O] | 3.630 |
| C-O | C[O] + [CH2]C=NCC(C)(C)C | 3.167 |
| C-C | [CH2]OC + [CH]=NCC(C)(C)C | 3.708 |
| C-N | COCC=[N] + [CH2]C(C)(C)C | 3.328 |
| C-C | [CH2]N=CCOC + C[C](C)C | 3.314 |
| C-C | COCC=NC[C](C)C + [CH3] | 3.831 |
| C-H | [CH2]OCC=NCC(C)(C)C + [H] | 4.178 |
| C-H | CO[CH]C=NCC(C)(C)C + [H] | 3.576 |
| C-H | COC[C]=NCC(C)(C)C + [H] | 4.198 |
| C-H | COCC=N[CH]C(C)(C)C + [H] | 3.788 |
| C-H | [CH2]C(C)(C)CN=CCOC + [H] | 4.449 |

CSC=CC(=O)O:

| bond | radicals formed | bond dissociation enthalpy (eV) |
| --- | --- | --- |
| C-S | [CH3] + O=C(O)C=C[S] | 3.053 |
| C-S | C[S] + [CH]=CC(=O)O | 3.817 |
| C-C | [CH]=CSC + O=[C]O | 4.627 |
| C-O | CSC=C[C]=O + [OH] | 4.702 |
| C-H | [CH2]SC=CC(=O)O + [H] | 4.100 |
| C-H | CS[C]=CC(=O)O + [H] | 4.586 |
| C-H | CSC=[C]C(=O)O + [H] | 4.908 |
| O-H | CSC=CC([O])=O + [H] | 4.752 |